Heats of reaction (calculated, isolated molecules, 298.15 K, ±0.6 kcal/mol)

reaction: ΔH (kcal/mol)
O=CCCCS + O = OC(O)CCCS: -6.3
O=CCCCS + C = CC=O + CCCS: 3.1
O=CCCC[SiH3] + O = OC(O)CCC[SiH3]: -6.9
O=CCCC[SiH3] + ClCl = O=CCCC([SiH3])Cl + Cl: -29.1
C#CC(CCS)CSC + ClCl = C#CC(CCS)C(Cl)SC + Cl: -28.9
C#CC(CCS)CSC + ClCl = C#CC(CCS)CSCCl + Cl: -26.9
C#CC(CO)CCCl + O = C#CC(CO)CCO + Cl: 6.9
C#CC(CO)CCCl + ClCl = C#CC(Cl)(CO)CCCl + Cl: -27.0
C#CCCC(Cl)CO = C#CCC=CCO + Cl: 18.1
C#CCCC(Cl)CO = C#CCCC(=C)Cl + O: 10.1
C=CCCC(N)CC=C + Cl = C=CCC(N)CCCCCl: -14.3
C=CCCC(N)CC=C + BrBr = C=CCC(N)CCC(Br)CBr: -30.1
CC(=O)CCC(N)CN + CN = CN=C(C)CCC(N)CN + O: 2.1
CC(=O)CCC(N)CN + [H][H] = CC(O)CCC(N)CN: -11.3
CC(CCN)CCC#N + C = CC(C)CCC#N + CCN: 2.1
CC(CCN)CCC#N + O = CC(CCN)CCC(N)=O: -15.6